## Computed electron affinities of radicals (isolated molecules, 298.15 K, machine-learned potential, ±0.4 kcal/mol)

| radical | anion | electron affinity (kcal/mol) |
| --- | --- | --- |
| [CH2]C(=O)N1CCC(S)C1 | [CH2-]C(=O)N1CCC(S)C1 | 39.9 |
| CC(=O)N1CCC([S])C1 | CC(=O)N1CCC([S-])C1 | 59.9 |
| [C]#CCC1C=C1 | [C-]#CCC1C=C1 | 64.8 |
| NCC([O])O | NCC([O-])O | 57.0 |
| CN(C)C1CC[N]1 | CN(C)C1CC[N-]1 | 19.5 |
| C=C[C]1CC1=O | C=C[C-]1CC1=O | 48.1 |
| CN1CC(F)[CH]C1=O | CN1CC(F)[CH-]C1=O | 49.1 |
| [C]#CC1CN1 | [C-]#CC1CN1 | 71.6 |
| C#CC1C[N]1 | C#CC1C[N-]1 | 28.8 |
| [O]N=Cn1cccn1 | [O-]N=Cn1cccn1 | 50.6 |